# Computed conformers (isolated molecules, atoms numbered as in the SMILES, hydrogens last, ±0.1 kcal/mol)

## COCSCC1CC1

conformer  shape                                                                     ΔE (kcal/mol)
1          C1-O2-C3-S4 70°; O2-C3-S4-C5 60°; C3-S4-C5-C6 64°; S4-C5-C6-C7 -91°       0.00
2          C1-O2-C3-S4 71°; O2-C3-S4-C5 66°; C3-S4-C5-C6 176°; S4-C5-C6-C7 151°      0.99
3          C1-O2-C3-S4 70°; O2-C3-S4-C5 60°; C3-S4-C5-C6 66°; S4-C5-C6-C7 147°       1.02
4          C1-O2-C3-S4 -67°; O2-C3-S4-C5 -66°; C3-S4-C5-C6 104°; S4-C5-C6-C7 -155°   1.21
5          C1-O2-C3-S4 178°; O2-C3-S4-C5 -68°; C3-S4-C5-C6 -172°; S4-C5-C6-C7 -151°  3.09

## COCSCCC#N

conformer  shape                                                                   ΔE (kcal/mol)
1          C1-O2-C3-S4 69°; O2-C3-S4-C5 71°; C3-S4-C5-C6 -68°; S4-C5-C6-C7 -57°    0.00
2          C1-O2-C3-S4 72°; O2-C3-S4-C5 64°; C3-S4-C5-C6 95°; S4-C5-C6-C7 -63°     0.40
3          C1-O2-C3-S4 -72°; O2-C3-S4-C5 -61°; C3-S4-C5-C6 134°; S4-C5-C6-C7 -65°  1.03
4          C1-O2-C3-S4 70°; O2-C3-S4-C5 53°; C3-S4-C5-C6 59°; S4-C5-C6-C7 57°      1.19
5          C1-O2-C3-S4 71°; O2-C3-S4-C5 65°; C3-S4-C5-C6 -179°; S4-C5-C6-C7 180°   1.20

## COCSCCCO

conformer  shape                                                                                      ΔE (kcal/mol)
1          C1-O2-C3-S4 73°; O2-C3-S4-C5 68°; C3-S4-C5-C6 -176°; S4-C5-C6-C7 53°; C5-C6-C7-O8 51°      0.00
2          C1-O2-C3-S4 -70°; O2-C3-S4-C5 -64°; C3-S4-C5-C6 -79°; S4-C5-C6-C7 -69°; C5-C6-C7-O8 -61°   0.09
3          C1-O2-C3-S4 71°; O2-C3-S4-C5 65°; C3-S4-C5-C6 169°; S4-C5-C6-C7 -69°; C5-C6-C7-O8 76°      0.13
4          C1-O2-C3-S4 -70°; O2-C3-S4-C5 -67°; C3-S4-C5-C6 -179°; S4-C5-C6-C7 179°; C5-C6-C7-O8 -60°  0.68
5          C1-O2-C3-S4 70°; O2-C3-S4-C5 65°; C3-S4-C5-C6 -175°; S4-C5-C6-C7 -178°; C5-C6-C7-O8 -65°   0.96

## COCSCN

conformer  shape                                                                     ΔE (kcal/mol)
1          C1-O2-C3-S4 72°; O2-C3-S4-C5 71°; C3-S4-C5-N6 66°; S4-C5-N6-H14 68°       0.00
2          C1-O2-C3-S4 179°; O2-C3-S4-C5 66°; C3-S4-C5-N6 -78°; S4-C5-N6-H14 -63°    0.30
3          C1-O2-C3-S4 -72°; O2-C3-S4-C5 -69°; C3-S4-C5-N6 -177°; S4-C5-N6-H14 -62°  0.42
4          C1-O2-C3-S4 -69°; O2-C3-S4-C5 -67°; C3-S4-C5-N6 76°; S4-C5-N6-H14 176°    0.79
5          C1-O2-C3-S4 176°; O2-C3-S4-C5 -70°; C3-S4-C5-N6 -63°; S4-C5-N6-H14 173°   2.00